## Tautomers (computed, isolated molecules, 298.15 K, ±1.5 kJ/mol)

| tautomer A | tautomer B | ΔH (A to B) (kJ/mol) | ΔG (A to B) (kJ/mol) | B at equilibrium (%) |
| --- | --- | --- | --- | --- |
| O=C1COC(Cl)=N1 | Oc1coc(Cl)n1 | 29.5 | 29.5 | <1 |
| N=c1ccnc(CN)[nH]1 | NCc1nccc(N)n1 | -41.9 | -44.2 | >99 |
| N=c1cc[nH]c(CN)n1 | NCc1nccc(N)n1 | -58.3 | -59.7 | >99 |
| CN(C)C=C(O)CBr | CN(C)CC(=O)CBr | -20.1 | -20.2 | >99 |
| CN(C)CC(O)=CBr | CN(C)CC(=O)CBr | -29.2 | -31.4 | >99 |
| C=CCC(=N)C(C)O | C=CCC(N)C(C)=O | -20.0 | -21.9 | >99 |
| C=CCC(N)C(=C)O | C=CCC(N)C(C)=O | -42.8 | -48.5 | >99 |
| C=CCC(N)=C(C)O | C=CCC(N)C(C)=O | -25.4 | -26.4 | >99 |
| C=CC=C(N)C(C)O | C=CCC(N)C(C)=O | -17.4 | -19.9 | >99 |